Distorted molecules, calculated positions (Å) and forces (eV/Å, ±0.009). Atoms in the order of the SMILES, hydrogens last

**C/C(=C/OC(F)(F)F)C(F)(F)F**

Energy above the relaxed shape: 0.267 eV

atom x y z Fx Fy Fz
C1 -0.575 -2.098 0.002 -0.008 0.813 -3.289
C2 0.122 -0.771 0.193 -0.326 -0.342 -0.158
C3 -0.362 0.358 -0.310 0.216 -0.091 0.314
O4 0.230 1.578 -0.109 -0.002 0.458 -0.191
C5 -0.410 2.635 -0.705 -0.420 -0.462 2.917
F6 -0.503 2.480 -1.965 0.209 0.174 -2.445
F7 0.241 3.730 -0.364 -0.058 -0.236 -0.440
F8 -1.674 2.736 -0.240 0.260 0.131 0.033
C9 1.360 -0.863 0.985 -0.222 -0.452 1.472
F10 1.990 0.278 1.228 0.004 -0.302 -0.078
F11 2.215 -1.718 0.421 0.238 0.092 0.088
F12 1.014 -1.409 2.213 0.597 0.453 -0.834
H13 -0.862 -2.578 0.886 -0.438 -0.472 1.267
H14 0.055 -2.784 -0.603 -0.092 0.335 0.628
H15 -1.444 -1.925 -0.691 0.488 -0.193 0.997
H16 -1.269 0.351 -0.871 -0.448 0.095 -0.281

**N#Cc1ccc(C2=C[C@H]2[C@@H]2CO2)cc1**

Energy above the relaxed shape: 6.283 eV

atom x y z Fx Fy Fz
N1 0.477 5.790 0.229 -0.103 -2.412 0.796
C2 0.410 4.633 0.467 0.677 3.072 -0.962
C3 0.272 3.223 0.565 -6.129 2.622 1.930
C4 -1.043 2.796 1.149 5.768 -0.445 -1.507
C5 -1.107 1.470 1.258 -4.984 -3.856 3.022
C6 -0.447 0.394 0.719 6.982 9.967 -5.147
C7 -0.602 -0.860 0.857 1.079 -5.912 -1.374
C8 -1.204 -1.962 0.959 -5.374 -4.139 4.441
C9 0.032 -2.228 0.301 1.365 0.172 -2.884
C10 0.084 -2.613 -1.298 -9.353 7.338 6.642
C11 0.835 -3.572 -1.711 6.353 -8.198 -6.356
O12 1.099 -2.114 -1.974 3.443 -0.302 -1.185
C13 0.743 0.942 -0.265 -9.001 6.295 6.999
C14 0.873 2.415 -0.264 3.473 -6.225 -2.392
H15 -1.636 3.385 1.717 -1.613 1.980 1.335
H16 -1.951 1.005 1.928 1.065 1.407 -1.053
H17 -2.127 -2.410 1.627 2.369 0.838 -2.161
H18 0.988 -2.558 0.723 -0.474 -0.001 0.546
H19 -0.881 -2.332 -1.772 0.162 -0.721 0.473
H20 0.606 -4.148 -2.829 0.528 1.552 3.535
H21 1.627 -4.154 -1.097 -1.513 1.365 -0.909
H22 1.373 0.373 -0.653 5.109 -4.944 -3.736
H23 1.701 2.722 -0.876 0.171 0.545 -0.054

**CO/C(CBr)=N/CC(=O)O**

Energy above the relaxed shape: 4.373 eV

atom x y z Fx Fy Fz
C1 1.549 -0.229 2.056 0.012 -0.013 0.007
O2 1.930 -0.154 0.682 -0.038 0.013 -0.079
C3 0.928 -0.071 -0.200 0.446 -0.013 0.254
C4 1.453 0.084 -1.591 -0.058 0.031 -0.001
Br5 1.495 1.973 -2.051 -0.017 -0.026 0.021
N6 -0.287 -0.113 0.159 1.924 -0.055 0.067
C7 -1.332 0.014 -0.841 4.352 -0.054 -0.769
C8 -2.399 -0.034 0.009 -15.534 1.393 -13.317
O9 -3.719 0.057 -0.815 6.657 -0.397 3.323
O10 -2.683 -0.119 1.151 1.805 -0.644 7.564
H11 2.479 -0.257 2.612 -0.010 0.000 -0.003
H12 0.965 -1.128 2.239 0.006 -0.008 -0.004
H13 0.962 0.644 2.331 0.006 0.017 0.007
H14 0.814 -0.395 -2.323 -0.007 -0.019 -0.023
H15 2.471 -0.278 -1.664 0.004 -0.012 0.012
H16 -1.317 -0.803 -1.565 -0.298 0.002 0.148
H17 -1.259 0.952 -1.395 -0.253 0.030 0.117
H18 -1.742 -0.165 1.397 1.004 -0.245 2.677

**COC(=O)[C@H](Cc1ccc(C)cc1)N=O**

Energy above the relaxed shape: 0.424 eV

atom x y z Fx Fy Fz
C1 3.186 1.495 1.011 -1.775 -0.341 -0.548
O2 2.076 0.709 1.597 1.548 0.196 -0.060
C3 0.956 1.376 1.752 -0.937 -1.486 0.201
O4 0.756 2.493 1.398 -0.195 1.237 -0.172
C5 -0.135 0.469 2.390 0.535 0.192 -0.463
C6 -1.432 0.484 1.546 1.409 0.086 0.112
C7 -1.187 -0.149 0.195 0.255 0.855 0.209
C8 -0.819 0.660 -0.894 -0.791 -1.485 0.061
C9 -0.638 0.055 -2.134 0.874 1.219 -1.527
C10 -0.663 -1.325 -2.347 0.273 0.548 1.492
C11 -0.373 -1.901 -3.702 -2.373 -1.211 1.893
C12 -0.926 -2.100 -1.194 -0.396 0.212 -1.232
C13 -1.242 -1.526 0.029 0.402 -0.210 0.062
N14 -0.238 0.984 3.783 -2.354 0.633 0.219
O15 -1.385 1.370 4.046 1.896 -0.521 -0.135
H16 2.843 1.804 0.005 0.470 -0.073 0.589
H17 3.392 2.358 1.626 0.050 0.101 0.119
H18 3.991 0.795 0.971 0.471 -0.192 -0.049
H19 0.302 -0.533 2.526 -0.184 0.253 -0.218
H20 -2.161 -0.059 2.101 -0.737 -0.349 0.356
H21 -1.734 1.522 1.463 -0.180 0.032 -0.087
H22 -0.780 1.719 -0.786 0.108 0.581 0.052
H23 -0.380 0.722 -3.009 -0.362 -0.806 1.026
H24 0.056 -2.873 -3.582 0.449 -0.566 -0.131
H25 0.212 -1.283 -4.270 1.446 1.437 -1.387
H26 -1.347 -2.042 -4.169 0.088 -0.038 -0.427
H27 -1.004 -3.160 -1.335 0.137 -0.472 0.202
H28 -1.443 -2.175 0.880 -0.128 0.166 -0.157

**CC#CC(=O)CC(=O)NC(C)=O**

Energy above the relaxed shape: 8.786 eV

atom x y z Fx Fy Fz
C1 -1.896 4.273 -2.315 4.934 -2.210 7.998
C2 -1.176 2.799 -1.963 -2.531 5.133 -0.936
C3 -0.933 1.653 -1.749 1.776 -3.450 2.460
C4 -0.268 0.346 -1.208 -5.623 2.926 0.652
O5 0.391 -0.196 -1.995 3.180 -2.677 -1.297
C6 -1.023 -0.286 0.119 3.962 -2.365 -4.638
C7 -0.045 -0.906 1.059 -1.160 -4.412 4.950
O8 -0.296 -1.007 2.302 0.615 1.821 -3.934
N9 0.872 -1.866 0.503 -11.126 10.802 -8.898
C10 1.822 -2.480 0.863 -9.841 4.487 22.796
C11 1.616 -2.826 2.536 3.859 3.053 1.410
O12 2.519 -3.028 0.354 20.025 -14.024 -15.081
H13 -1.011 4.889 -2.481 -0.055 0.495 0.785
H14 -2.105 4.087 -3.231 -3.587 -0.848 -5.676
H15 -2.455 4.541 -1.327 0.349 -0.308 -2.761
H16 -1.815 -0.938 -0.323 0.939 0.052 0.564
H17 -1.436 0.488 0.532 -2.494 4.232 2.676
H18 0.971 -1.663 -0.551 -0.473 -0.435 1.492
H19 2.579 -3.430 2.873 -2.482 0.427 -0.920
H20 2.075 -1.662 3.120 -2.075 -3.269 -1.415
H21 0.572 -3.147 2.862 1.808 0.573 -0.223

**CC(=O)O[C@H]1CC[C@H]([S@@](C)=O)C1=O**

Energy above the relaxed shape: 1.000 eV

atom x y z Fx Fy Fz
C1 -1.784 -3.120 -1.795 0.087 -0.026 -0.065
C2 -1.004 -2.201 -0.910 -0.345 -1.029 -0.766
O3 0.141 -2.353 -0.568 -0.139 0.040 0.043
O4 -1.761 -1.151 -0.523 0.898 -1.346 -0.118
C5 -0.965 -0.338 0.256 -4.678 6.384 0.069
C6 -0.692 -0.571 1.674 1.055 -1.483 0.949
C7 0.337 0.507 2.047 -0.034 0.053 -0.096
C8 1.087 0.841 0.747 -0.195 0.453 0.039
S9 1.348 2.642 0.686 0.053 0.052 0.055
C10 2.241 2.746 -0.864 -0.029 -0.014 -0.023
O11 0.004 3.231 0.464 -0.009 -0.010 0.005
C12 0.170 0.369 -0.378 1.029 -1.053 -0.092
O13 0.392 0.418 -1.558 -0.084 0.318 -0.301
H14 -2.685 -3.450 -1.283 -0.012 -0.001 0.016
H15 -2.090 -2.578 -2.689 0.006 -0.008 0.009
H16 -1.169 -3.969 -2.065 -0.011 -0.024 -0.018
H17 -1.795 0.677 0.303 2.327 -2.007 -0.097
H18 -1.536 -0.587 2.359 -0.127 0.046 -0.307
H19 -0.230 -1.553 1.654 0.251 -0.243 0.768
H20 -0.186 1.401 2.393 -0.012 -0.033 -0.033
H21 1.009 0.183 2.836 -0.013 -0.028 0.000
H22 2.058 0.350 0.660 -0.055 -0.042 -0.059
H23 3.186 2.215 -0.761 0.020 -0.007 0.000
H24 2.422 3.805 -1.028 0.011 0.004 0.007
H25 1.640 2.321 -1.663 0.004 0.003 0.016